Enthalpies of isomers (computed, isolated molecules, 298.15 K):

C8H13NO3 (±0.2 kcal/mol)

isomer: ΔH relative to the lowest isomer listed (kcal/mol)
COCCC(=O)/C=C\NC(C)=O: 0.0
COCCC(=O)/C=C/NC(C)=O: 5.9

C9H13N (±0.2 kcal/mol)

C=C(C)/C=C/C=N/C1CC1: 0.0
C=C(C)/C=C/C=N\C1CC1: 3.4
C=C(C)/C=C\C=N\C1CC1: 4.8
C=C(C)/C=C\C=N/C1CC1: 8.3

C5H11NO2 (±0.4 kcal/mol)

CC(C)(N)CC(=O)O: 0.0
CO[C@@H](O)/C=C\CN: 46.4

C13H24N6O2Si (±0.9 kcal/mol)

CC(=O)N[C@@]1(CC(=O)Nc2nnn[nH]2)CC[C@@H]([Si](C)(C)C)C1: 0.0
C[Si](C)(C)[C@@H]1[C@@H](NN)CC[C@]2(C(=O)Oc3nnn[nH]3)CC[C@H]12: 67.1